Computed electron affinities of radicals (gas phase, 298.15 K, ±1.9 kJ/mol)

radical: anion, electron affinity (kJ/mol)
- O=C[CH]C=CCCO: O=C[CH-]C=CCCO, 212
- [O]CCC=CCC=O: O=CCC=CCC[O-], 229